## Bond strengths (calculated, gas phase, 298.15 K, machine-learned potential, ±0.6 kcal/mol)

### C=CC1CC(CO)OC1=O

bond,radicals formed,bond dissociation enthalpy (kcal/mol)
C-C,vinyl radical ([CH]=C) + O=C1[CH]CC(CO)O1,94.7
C-C,C=CC1C[CH]OC1=O + [CH2]O,87.7
C-O,[CH2]C1CC(C=C)C(=O)O1 + hydroxyl radical ([OH]),96.3
C-H,[CH]=CC1CC(CO)OC1=O + hydrogen atom ([H]),111.1
C-H,C=[C]C1CC(CO)OC1=O + hydrogen atom ([H]),108.6
C-H,C=C[C]1CC(CO)OC1=O + hydrogen atom ([H]),79.5
C-H,C=CC1[CH]C(CO)OC1=O + hydrogen atom ([H]),100.1
C-H,C=CC1C[C](CO)OC1=O + hydrogen atom ([H]),97.2
C-H,C=CC1CC([CH]O)OC1=O + hydrogen atom ([H]),95.6
O-H,C=CC1CC(C[O])OC1=O + hydrogen atom ([H]),107.5

### C=CC1CC(Cc2ccccc2)C(=O)O1

bond,radicals formed,bond dissociation enthalpy (kcal/mol)
C-C,vinyl radical ([CH]=C) + O=C1O[CH]CC1Cc1ccccc1,99.7
C-C,C=CC1C[CH]C(=O)O1 + benzyl radical ([CH2]c1ccccc1),74.1
C-C,[CH2]C1CC(C=C)OC1=O + phenyl radical ([c]1ccccc1),104.2
C-H,[CH]=CC1CC(Cc2ccccc2)C(=O)O1 + hydrogen atom ([H]),111.8
C-H,C=[C]C1CC(Cc2ccccc2)C(=O)O1 + hydrogen atom ([H]),109.5
C-H,C=C[C]1CC(Cc2ccccc2)C(=O)O1 + hydrogen atom ([H]),82.3
C-H,C=CC1[CH]C(Cc2ccccc2)C(=O)O1 + hydrogen atom ([H]),99.3
C-H,C=CC1C[C](Cc2ccccc2)C(=O)O1 + hydrogen atom ([H]),91.7
C-H,C=CC1CC([CH]c2ccccc2)C(=O)O1 + hydrogen atom ([H]),91.9
C-H,C=CC1CC(Cc2[c]cccc2)C(=O)O1 + hydrogen atom ([H]),112.7
C-H,C=CC1CC(Cc2c[c]ccc2)C(=O)O1 + hydrogen atom ([H]),112.7
C-H,C=CC1CC(Cc2cc[c]cc2)C(=O)O1 + hydrogen atom ([H]),112.9